Conformers of O/N=C(/B(O)O)N1CC[C@H]2NCC[C@@H]21 (computed, gas phase, atoms numbered as in the SMILES, hydrogens last, ±0.4 kJ/mol)

conformer: shape | energy above the lowest (kJ/mol)
1: H15-O1-N2-C3 179°; N2-C3-B4-O5 -169°; C3-B4-O5-H16 178°; C3-B4-O6-H17 -1°; N2-C3-N7-C8 42°; hydrogen bond O6-H···N2 2.14 Å | 0.00
2: H15-O1-N2-C3 180°; N2-C3-B4-O5 -175°; C3-B4-O5-H16 178°; C3-B4-O6-H17 -1°; N2-C3-N7-C8 -150°; hydrogen bond O6-H···N2 2.13 Å | 5.40
3: H15-O1-N2-C3 176°; N2-C3-B4-O5 -50°; C3-B4-O5-H16 4°; C3-B4-O6-H17 -2°; N2-C3-N7-C8 38° | 24.87